Bond lengths and angles, calculated (isolated molecules, atoms numbered as in the SMILES, hydrogens last)

**CP(C)[C@]12CCC[C@@H]1CNC2**

| bond | length (Å) |
| --- | --- |
| C1-P2 | 1.842 |
| P2-C3 | 1.839 |
| P2-C4 | 1.885 |
| C4-C5 | 1.534 |
| C5-C6 | 1.558 |
| C6-C7 | 1.558 |
| C7-C8 | 1.516 |
| C8-C9 | 1.511 |
| C9-N10 | 1.486 |
| N10-C11 | 1.488 |
| C8-C4 | 1.535 |
| C11-C4 | 1.522 |

| angle | value (degrees) |
| --- | --- |
| C1-P2-C3 | 96.7 |
| C1-P2-C4 | 99.1 |
| C3-P2-C4 | 105.8 |
| P2-C4-C5 | 106.2 |
| P2-C4-C8 | 114.0 |
| P2-C4-C11 | 114.2 |
| C5-C4-C8 | 98.8 |
| C5-C4-C11 | 123.1 |
| C8-C4-C11 | 99.4 |
| C4-C5-C6 | 103.5 |
| C5-C6-C7 | 106.7 |
| C6-C7-C8 | 101.6 |
| C7-C8-C9 | 129.5 |
| C7-C8-C4 | 104.8 |

**C#CC/C=C/[C@H](O)c1ccc(N)cc1**

| bond | length (Å) |
| --- | --- |
| C1#C2 | 1.205 |
| C2-C3 | 1.460 |
| C3-C4 | 1.506 |
| C4=C5 | 1.330 |
| C5-C6 | 1.498 |
| C6-O7 | 1.424 |
| C6-C8 | 1.511 |
| C8:C9 | 1.390 |
| C9:C10 | 1.391 |
| C10:C11 | 1.394 |
| C11-N12 | 1.396 |
| C11:C13 | 1.399 |
| C13:C14 | 1.384 |
| C14:C8 | 1.396 |

| angle | value (degrees) |
| --- | --- |
| C1-C2-C3 | 179.4 |
| C2-C3-C4 | 114.6 |
| C3-C4-C5 | 124.9 |
| C4-C5-C6 | 124.4 |
| C5-C6-O7 | 108.6 |
| C5-C6-C8 | 111.5 |
| O7-C6-C8 | 111.5 |
| C6-C8-C9 | 121.2 |
| C6-C8-C14 | 120.5 |
| C9-C8-C14 | 118.3 |
| C8-C9-C10 | 121.2 |
| C9-C10-C11 | 120.3 |
| C10-C11-N12 | 120.8 |
| C10-C11-C13 | 118.8 |

**C#CC/C=C\[C@H](O)c1ccc(N)cc1**

| bond | length (Å) |
| --- | --- |
| C1#C2 | 1.205 |
| C2-C3 | 1.465 |
| C3-C4 | 1.507 |
| C4=C5 | 1.333 |
| C5-C6 | 1.498 |
| C6-O7 | 1.424 |
| C6-C8 | 1.513 |
| C8:C9 | 1.393 |
| C9:C10 | 1.387 |
| C10:C11 | 1.396 |
| C11-N12 | 1.397 |
| C11:C13 | 1.396 |
| C13:C14 | 1.388 |
| C14:C8 | 1.393 |

| angle | value (degrees) |
| --- | --- |
| C1-C2-C3 | 178.9 |
| C2-C3-C4 | 112.0 |
| C3-C4-C5 | 126.1 |
| C4-C5-C6 | 126.7 |
| C5-C6-O7 | 106.5 |
| C5-C6-C8 | 110.1 |
| O7-C6-C8 | 112.2 |
| C6-C8-C9 | 120.3 |
| C6-C8-C14 | 121.2 |
| C9-C8-C14 | 118.5 |
| C8-C9-C10 | 121.0 |
| C9-C10-C11 | 120.4 |
| C10-C11-N12 | 120.6 |
| C10-C11-C13 | 118.7 |

**CC(C)/C=C/C=C/C=C\c1ccc(F)cc1**

| bond | length (Å) |
| --- | --- |
| C1-C2 | 1.528 |
| C2-C3 | 1.528 |
| C2-C4 | 1.497 |
| C4=C5 | 1.341 |
| C5-C6 | 1.447 |
| C6=C7 | 1.349 |
| C7-C8 | 1.446 |
| C8=C9 | 1.349 |
| C9-C10 | 1.470 |
| C10:C11 | 1.399 |
| C11:C12 | 1.388 |
| C12:C13 | 1.383 |
| C13-F14 | 1.344 |
| C13:C15 | 1.382 |
| C15:C16 | 1.390 |
| C16:C10 | 1.399 |

| angle | value (degrees) |
| --- | --- |
| C1-C2-C3 | 110.4 |
| C1-C2-C4 | 110.4 |
| C3-C2-C4 | 110.6 |
| C2-C4-C5 | 125.0 |
| C4-C5-C6 | 123.8 |
| C5-C6-C7 | 123.7 |
| C6-C7-C8 | 122.9 |
| C7-C8-C9 | 126.9 |
| C8-C9-C10 | 127.0 |
| C9-C10-C11 | 119.4 |
| C9-C10-C16 | 122.4 |
| C11-C10-C16 | 118.2 |
| C10-C11-C12 | 121.4 |
| C11-C12-C13 | 118.4 |

**CC(C)/C=C/C=C\C=C/c1ccc(F)cc1**

| bond | length (Å) |
| --- | --- |
| C1-C2 | 1.528 |
| C2-C3 | 1.528 |
| C2-C4 | 1.496 |
| C4=C5 | 1.342 |
| C5-C6 | 1.449 |
| C6=C7 | 1.352 |
| C7-C8 | 1.449 |
| C8=C9 | 1.349 |
| C9-C10 | 1.469 |
| C10:C11 | 1.400 |
| C11:C12 | 1.388 |
| C12:C13 | 1.383 |
| C13-F14 | 1.343 |
| C13:C15 | 1.382 |
| C15:C16 | 1.390 |
| C16:C10 | 1.399 |

| angle | value (degrees) |
| --- | --- |
| C1-C2-C3 | 110.4 |
| C1-C2-C4 | 110.4 |
| C3-C2-C4 | 110.5 |
| C2-C4-C5 | 125.2 |
| C4-C5-C6 | 122.9 |
| C5-C6-C7 | 126.5 |
| C6-C7-C8 | 125.3 |
| C7-C8-C9 | 126.2 |
| C8-C9-C10 | 127.4 |
| C9-C10-C11 | 119.2 |
| C9-C10-C16 | 122.6 |
| C11-C10-C16 | 118.2 |
| C10-C11-C12 | 121.4 |
| C11-C12-C13 | 118.4 |